**Computed bond dissociation enthalpies (gas phase, 298.15 K, machine-learned potential, ±0.5 kcal/mol)**

Nc1cnncn1:

bond: radicals formed | bond dissociation enthalpy (kcal/mol)
C-N: [NH2] + [c]1cnncn1 | 106.9
N-H: [NH]c1cnncn1 + [H] | 101.2
C-H: Nc1[c]nncn1 + [H] | 106.4
C-H: Nc1cnn[c]n1 + [H] | 109.5

Nc1cnnn1CCO:

C-N: [NH2] + OCCn1[c]cnn1 | 111.6
C-N: NC1=CN=N[N]1 + [CH2]CO | 80.7
C-C: [CH2]n1nncc1N + [CH2]O | 84.9
C-O: [CH2]Cn1nncc1N + [OH] | 97.5
N-H: [NH]c1cnnn1CCO + [H] | 89.0
C-H: Nc1[c]nnn1CCO + [H] | 119.3
C-H: Nc1cnnn1[CH]CO + [H] | 97.6
C-H: Nc1cnnn1C[CH]O + [H] | 95.5
O-H: Nc1cnnn1CC[O] + [H] | 106.3

Nc1cnnnc1:

C-N: [NH2] + [c]1cnnnc1 | 105.4
N-H: [NH]c1cnnnc1 + [H] | 96.7
C-H: Nc1[c]nnnc1 + [H] | 105.7

Nc1cnnnc1C=O:

C-N: [NH2] + O=Cc1[c]cnnn1 | 113.6
C-C: Nc1[c]nnnc1 + [CH]=O | 95.7
N-H: [NH]c1cnnnc1C=O + [H] | 101.9
C-H: Nc1[c]nnnc1C=O + [H] | 104.9
C-H: Nc1cnnnc1[C]=O + [H] | 95.3

Nc1cnns1:

C-N: [NH2] + [c]1cnns1 | 107.1
N-H: [NH]c1cnns1 + [H] | 88.7
C-H: Nc1[c]nns1 + [H] | 116.6

Nc1cnoc1[N+](=O)[O-]:

C-N: [NH2] + O=[N+]([O-])c1[c]cno1 | 115.7
N-H: [NH]c1cnoc1[N+](=O)[O-] + [H] | 93.8
C-H: Nc1[c]noc1[N+](=O)[O-] + [H] | 117.7
C-N: Nc1[c]onc1 + O=[N+][O-] | 76.9